Calculated electron affinities of radicals (gas phase, 298.15 K, machine-learned potential, ±0.4 kcal/mol)

radical: anion, electron affinity (kcal/mol)
- [NH]C=CF: [NH-]C=CF, 28.5